**Calculated proton affinities of CSC(C)(C)CC(N)=O (isolated molecules, 298.15 K, ±2 kJ/mol)**

ion formed,atom,proton affinity (kJ/mol)
CSC(C)(C)CC(N)=[OH+],O,921.0